## Bond dissociation enthalpies (computed, isolated molecules, 298.15 K, ±2 kJ/mol)

### N#Cc1cc(C2CC2)ccn1

bond: radicals formed; bond dissociation enthalpy (kJ/mol)
C-H: N#Cc1cc([C]2CC2)ccn1 + [H]; 413.6
C-H: N#Cc1cc(C2CC2)c[c]n1 + [H]; 452.7
C-H: N#Cc1cc(C2[CH]C2)ccn1 + [H]; 454.9
C-H: N#Cc1cc(C2CC2)[c]cn1 + [H]; 474.3
C-H: N#Cc1[c]c(C2CC2)ccn1 + [H]; 476.8
C-C: N#Cc1c[c]ccn1 + [CH]1CC1; 479.2
C-C: [C]#N + [c]1cc(C2CC2)ccn1; 529.6

### N#Cc1cc(Cc2ccccc2)ccn1

C-H: N#Cc1cc([CH]c2ccccc2)ccn1 + [H]; 349.2
C-C: [CH2]c1ccnc(C#N)c1 + [c]1ccccc1; 384.1
C-C: N#Cc1c[c]ccn1 + [CH2]c1ccccc1; 384.7
C-H: N#Cc1cc(Cc2ccccc2)c[c]n1 + [H]; 452.3
C-H: N#Cc1cc(Cc2[c]cccc2)ccn1 + [H]; 471.7
C-H: N#Cc1cc(Cc2c[c]ccc2)ccn1 + [H]; 472.1
C-H: N#Cc1cc(Cc2cc[c]cc2)ccn1 + [H]; 473.4
C-H: N#Cc1cc(Cc2ccccc2)[c]cn1 + [H]; 475.3
C-H: N#Cc1[c]c(Cc2ccccc2)ccn1 + [H]; 478.5
C-C: [C]#N + [c]1cc(Cc2ccccc2)ccn1; 528.6

### N#Cc1cc(F)ccn1

C-H: N#Cc1cc(F)c[c]n1 + [H]; 455.3
C-H: N#Cc1cc(F)[c]cn1 + [H]; 487.5
C-H: N#Cc1[c]c(F)ccn1 + [H]; 490.6
C-C: [C]#N + Fc1c[c]ncc1; 523.9
C-F: N#Cc1c[c]ccn1 + [F]; 526.9

### N#Cc1cc(N)ccn1

N-H: N#Cc1cc([NH])ccn1 + [H]; 409.3
C-N: N#Cc1c[c]ccn1 + [NH2]; 450.6
C-H: N#Cc1cc(N)c[c]n1 + [H]; 453.0
C-H: N#Cc1cc(N)[c]cn1 + [H]; 478.6
C-H: N#Cc1[c]c(N)ccn1 + [H]; 481.6
C-C: [C]#N + Nc1c[c]ncc1; 530.3

### N#Cc1cc(O)ccn1

O-H: N#Cc1cc([O])ccn1 + [H]; 403.4
C-H: N#Cc1cc(O)c[c]n1 + [H]; 453.6
C-O: N#Cc1c[c]ccn1 + [OH]; 473.7
C-H: N#Cc1cc(O)[c]cn1 + [H]; 479.6
C-H: N#Cc1[c]c(O)ccn1 + [H]; 482.0
C-C: [C]#N + Oc1c[c]ncc1; 526.6

### N#Cc1cc(S)ccn1

S-H: N#Cc1cc([S])ccn1 + [H]; 356.0
C-S: N#Cc1c[c]ccn1 + [SH]; 369.3
C-H: N#Cc1cc(S)c[c]n1 + [H]; 453.4
C-H: N#Cc1cc(S)[c]cn1 + [H]; 477.4
C-H: N#Cc1[c]c(S)ccn1 + [H]; 479.7
C-C: [C]#N + Sc1c[c]ncc1; 525.4

### N#Cc1cc([N+](=O)[O-])ccn1

C-N: N#Cc1c[c]ccn1 + O=[N+][O-]; 288.0
C-H: N#Cc1cc([N+](=O)[O-])c[c]n1 + [H]; 457.8
C-H: N#Cc1cc([N+](=O)[O-])[c]cn1 + [H]; 489.7
C-H: N#Cc1[c]c([N+](=O)[O-])ccn1 + [H]; 492.7
C-C: [C]#N + O=[N+]([O-])c1c[c]ncc1; 521.1

### N#Cc1ccnc(Br)c1

C-Br: N#Cc1c[c]ncc1 + [Br]; 322.4
C-H: N#Cc1c[c]nc(Br)c1 + [H]; 456.5
C-H: N#Cc1[c]cnc(Br)c1 + [H]; 485.3
C-H: N#Cc1[c]c(Br)ncc1 + [H]; 485.6
C-C: [C]#N + Brc1c[c]ccn1; 544.0